Geometry and vibrations, calculated (isolated molecules, Å, at the energy minimum):

**C#C[C@H]1C=CCC[C@@H]1CC(C)=O, C11H14O**

26
C#C[C@H]1C=CCC[C@@H]1CC(C)=O
C -0.79 -0.39 -3.43
C -0.98 -0.00 -2.31
C -1.20 0.45 -0.93
C -2.60 0.10 -0.48
C -2.88 -0.35 0.74
C -1.85 -0.53 1.82
C -0.55 0.17 1.46
C -0.14 -0.13 0.02
C 1.24 0.41 -0.31
C 2.37 -0.33 0.37
C 3.74 0.27 0.22
O 2.19 -1.36 0.99
H -0.63 -0.73 -4.43
H -1.10 1.54 -0.93
H -3.39 0.23 -1.21
H -3.91 -0.60 0.98
H -1.67 -1.60 1.96
H -2.24 -0.16 2.76
H -0.68 1.25 1.57
H 0.24 -0.14 2.14
H -0.13 -1.22 -0.11
H 1.42 0.35 -1.39
H 1.31 1.47 -0.05
H 3.98 0.41 -0.84
H 4.48 -0.37 0.68
H 3.76 1.26 0.68

Harmonic vibrations (cm^-1): 36, 71, 75, 101, 108, 143, 205, 232, 288, 298, 376, 396, 432, 474, 489, 531, 574, 614, 643, 653, 677, 752, 804, 831, 879, 890, 922, 964, 989, 991, 1018, 1043, 1069, 1103, 1111, 1143, 1183, 1186, 1224, 1233, 1276, 1288, 1308, 1332, 1359, 1380, 1389, 1397, 1413, 1425, 1456, 1475, 1483, 1486, 1496, 1702, 1773, 2168, 2986, 3012, 3014, 3026, 3044, 3049, 3061, 3070, 3103, 3114, 3158, 3163, 3182, 3462
Zero-point energy: 138.4 kcal/mol
Entropy at 298.15 K (vibrations below 60 cm^-1 counted as 60): 461.5 J/(mol K)
Rotational constants (GHz): 1.275, 0.679, 0.486

**C#C[C@H]1C=CCC[C@H]1CO, C9H12O**

22
C#C[C@H]1C=CCC[C@H]1CO
C 1.53 2.09 1.47
C 1.24 1.00 1.05
C 0.90 -0.32 0.50
C 0.16 -1.15 1.52
C -1.12 -1.50 1.40
C -1.99 -1.06 0.26
C -1.35 0.08 -0.53
C 0.11 -0.22 -0.82
C 0.69 0.82 -1.77
O 2.09 0.67 -1.97
H 1.77 3.05 1.86
H 1.85 -0.82 0.28
H 0.73 -1.47 2.39
H -1.56 -2.12 2.16
H -2.18 -1.91 -0.40
H -2.97 -0.76 0.65
H -1.90 0.24 -1.46
H -1.41 1.00 0.05
H 0.19 -1.20 -1.29
H 0.22 0.71 -2.74
H 0.46 1.82 -1.40
H 2.53 1.08 -1.22

Harmonic vibrations (cm^-1): 67, 105, 140, 177, 213, 232, 342, 368, 373, 392, 474, 509, 545, 618, 643, 654, 706, 743, 792, 893, 923, 941, 970, 991, 1018, 1065, 1072, 1095, 1106, 1140, 1173, 1216, 1234, 1269, 1305, 1313, 1336, 1378, 1380, 1392, 1406, 1419, 1427, 1483, 1497, 1508, 1704, 2161, 3019, 3024, 3027, 3035, 3044, 3067, 3079, 3097, 3158, 3181, 3459, 3829
Zero-point energy: 118.5 kcal/mol
Entropy at 298.15 K (vibrations below 60 cm^-1 counted as 60): 403.3 J/(mol K)
Rotational constants (GHz): 1.876, 1.145, 0.874

**C#C[C@H]1C=CCC[C@@H]1Oc1ccccc1, C14H14O**

29
C#C[C@H]1C=CCC[C@@H]1Oc1ccccc1
C 0.71 -0.04 -3.85
C 0.85 0.02 -2.66
C 0.98 0.12 -1.20
C 2.28 0.80 -0.82
C 2.34 1.99 -0.22
C 1.13 2.81 0.10
C -0.09 2.34 -0.68
C -0.25 0.83 -0.60
O -0.38 0.51 0.77
C -0.87 -0.72 1.11
C -0.92 -0.99 2.48
C -1.41 -2.20 2.93
C -1.85 -3.17 2.02
C -1.79 -2.90 0.67
C -1.30 -1.68 0.19
H 0.60 -0.10 -4.91
H 1.00 -0.90 -0.80
H 3.18 0.25 -1.04
H 3.31 2.39 0.05
H 1.33 3.86 -0.13
H 0.93 2.76 1.17
H -1.00 2.81 -0.31
H 0.02 2.60 -1.73
H -1.14 0.52 -1.14
H -0.58 -0.23 3.16
H -1.45 -2.40 3.99
H -2.23 -4.12 2.38
H -2.12 -3.64 -0.05
H -1.26 -1.51 -0.87

Harmonic vibrations (cm^-1): 39, 48, 72, 119, 136, 164, 217, 235, 295, 342, 368, 408, 422, 485, 516, 522, 556, 571, 624, 629, 643, 657, 705, 717, 756, 764, 833, 836, 857, 900, 903, 951, 979, 983, 988, 996, 1001, 1016, 1043, 1048, 1084, 1098, 1108, 1133, 1170, 1173, 1200, 1221, 1268, 1272, 1296, 1327, 1331, 1359, 1365, 1375, 1390, 1412, 1432, 1479, 1489, 1492, 1532, 1635, 1651, 1708, 2167, 3040, 3040, 3048, 3059, 3078, 3106, 3160, 3183, 3184, 3190, 3204, 3210, 3214, 3461
Zero-point energy: 151.1 kcal/mol
Entropy at 298.15 K (vibrations below 60 cm^-1 counted as 60): 471.5 J/(mol K)
Rotational constants (GHz): 1.086, 0.405, 0.333

**C#C[C@H]1C=CCC[C@@H]1[S@](C)=O, C9H12OS**

23
C#C[C@H]1C=CCC[C@@H]1[S@](C)=O
C 3.50 -0.34 0.42
C 2.44 0.15 0.12
C 1.14 0.72 -0.27
C 1.05 0.82 -1.78
C -0.04 0.48 -2.47
C -1.31 0.01 -1.82
C -1.33 0.31 -0.33
C -0.01 -0.11 0.31
S -0.03 0.16 2.12
C -1.09 -1.23 2.55
O -0.81 1.40 2.35
H 4.43 -0.76 0.70
H 1.08 1.73 0.15
H 1.93 1.17 -2.29
H -0.02 0.55 -3.55
H -1.43 -1.07 -2.00
H -2.17 0.49 -2.30
H -2.17 -0.20 0.15
H -1.47 1.38 -0.16
H 0.19 -1.17 0.15
H -0.57 -2.16 2.31
H -1.26 -1.16 3.62
H -2.04 -1.16 2.02

Harmonic vibrations (cm^-1): 42, 66, 110, 130, 189, 201, 225, 244, 267, 360, 373, 393, 427, 493, 531, 568, 646, 659, 676, 686, 701, 777, 874, 897, 930, 947, 960, 987, 1000, 1039, 1065, 1098, 1106, 1108, 1182, 1193, 1229, 1272, 1296, 1309, 1333, 1356, 1372, 1381, 1423, 1454, 1474, 1486, 1499, 1705, 2173, 3002, 3020, 3046, 3052, 3061, 3072, 3112, 3153, 3160, 3164, 3187, 3462
Zero-point energy: 117.8 kcal/mol
Entropy at 298.15 K (vibrations below 60 cm^-1 counted as 60): 442.6 J/(mol K)
Rotational constants (GHz): 1.231, 0.860, 0.597

**C#C[C@H]1C=CCC[C@H]1c1ccc(C#N)cc1, C15H13N**

29
C#C[C@H]1C=CCC[C@H]1c1ccc(C#N)cc1
C 2.08 0.86 -2.08
C 0.93 0.97 -1.73
C -0.47 1.09 -1.32
C -1.37 1.02 -2.53
C -2.14 -0.04 -2.81
C -2.16 -1.29 -1.98
C -1.00 -1.34 -0.99
C -0.87 0.01 -0.29
C 0.05 0.01 0.90
C 1.15 -0.84 0.99
C 2.00 -0.79 2.09
C 1.75 0.11 3.12
C 2.62 0.15 4.27
N 3.32 0.18 5.19
C 0.65 0.97 3.05
C -0.19 0.91 1.95
H 3.10 0.77 -2.38
H -0.59 2.07 -0.85
H -1.37 1.88 -3.19
H -2.78 -0.01 -3.68
H -2.13 -2.16 -2.64
H -3.11 -1.35 -1.45
H -0.08 -1.56 -1.53
H -1.16 -2.13 -0.26
H -1.87 0.30 0.07
H 1.36 -1.53 0.19
H 2.85 -1.46 2.15
H 0.46 1.66 3.86
H -1.04 1.57 1.90

Harmonic vibrations (cm^-1): 31, 50, 68, 108, 117, 155, 165, 218, 234, 270, 315, 363, 407, 410, 464, 485, 492, 533, 550, 564, 634, 640, 655, 661, 696, 719, 747, 776, 815, 852, 857, 870, 896, 951, 973, 984, 988, 995, 1014, 1041, 1068, 1082, 1109, 1133, 1175, 1198, 1209, 1223, 1241, 1256, 1293, 1306, 1320, 1334, 1346, 1356, 1379, 1404, 1421, 1447, 1484, 1501, 1548, 1611, 1660, 1704, 2167, 2280, 3017, 3019, 3032, 3039, 3069, 3091, 3161, 3174, 3184, 3199, 3208, 3214, 3460
Zero-point energy: 147.1 kcal/mol
Entropy at 298.15 K (vibrations below 60 cm^-1 counted as 60): 491.2 J/(mol K)
Rotational constants (GHz): 1.351, 0.279, 0.265

**C#C[C@H]1C=CCC[C@H]1c1ccc(N)cc1, C14H15N**

30
C#C[C@H]1C=CCC[C@H]1c1ccc(N)cc1
C 1.06 2.79 -0.83
C 1.38 1.77 -0.27
C 1.76 0.54 0.43
C 2.60 0.88 1.64
C 2.16 0.78 2.89
C 0.76 0.37 3.24
C -0.16 0.37 2.03
C 0.53 -0.30 0.85
C -0.37 -0.61 -0.32
C -1.48 0.16 -0.64
C -2.28 -0.13 -1.74
C -1.98 -1.21 -2.56
N -2.81 -1.55 -3.64
C -0.86 -1.99 -2.26
C -0.08 -1.69 -1.15
H 0.79 3.69 -1.33
H 2.36 -0.05 -0.26
H 3.61 1.22 1.45
H 2.83 1.02 3.71
H 0.37 1.03 4.02
H 0.78 -0.63 3.69
H -1.10 -0.13 2.25
H -0.40 1.40 1.76
H 0.94 -1.25 1.21
H -1.74 1.01 -0.02
H -3.14 0.48 -1.95
H -3.34 -0.77 -4.00
H -2.34 -2.04 -4.38
H -0.62 -2.85 -2.88
H 0.78 -2.32 -0.93

Harmonic vibrations (cm^-1): 30, 58, 74, 120, 131, 186, 215, 240, 264, 284, 363, 370, 380, 414, 433, 475, 521, 532, 550, 632, 639, 646, 652, 658, 701, 725, 744, 804, 826, 835, 845, 872, 895, 947, 952, 968, 982, 994, 1013, 1034, 1067, 1078, 1092, 1115, 1145, 1173, 1201, 1208, 1240, 1256, 1291, 1302, 1309, 1321, 1345, 1354, 1359, 1377, 1406, 1421, 1471, 1484, 1501, 1560, 1633, 1657, 1675, 1703, 2166, 3012, 3016, 3032, 3037, 3065, 3090, 3156, 3158, 3168, 3178, 3180, 3197, 3463, 3564, 3665
Zero-point energy: 158.5 kcal/mol
Entropy at 298.15 K (vibrations below 60 cm^-1 counted as 60): 480.0 J/(mol K)
Rotational constants (GHz): 1.349, 0.348, 0.327